# Enthalpies of isomers, calculated (gas phase, 298.15 K)

## C5H12ClNOSi (±0.8 kJ/mol)

isomer: ΔH relative to the lowest isomer listed (kJ/mol)
CO/C(C[SiH3])=N/CCCl: 0
CO/C(C[SiH3])=N\CCCl: 15

## C7H13NO4 (±2 kJ/mol)

CC(=O)CCC(O)(O)NC(C)=O: 0
CCCOC(=O)NCC(=O)OC: 41
CCO[C@H]1CCN(C(=O)O)[C@@H]1O: 58
COC(=O)N1CCO[C@H](CO)C1: 129
O=[N+]([O-])COCOCC1CCC1: 519